## Tautomeric equilibria, computed (gas phase, 298.15 K, ±0.02 eV)

tautomer A: tautomer B; ΔH (A to B) (eV); ΔG (A to B) (eV)
- C=CC(OC(=O)CCCO)C1CC1: C=CC(OC(O)=CCCO)C1CC1; 1.077; 1.081
- CCc1ncccc1N(C)C: CC=C1NC=CC=C1N(C)C; 0.850; 0.841